Conformers, calculated (isolated molecules, atoms numbered as in the SMILES, hydrogens last, ±0.1 kcal/mol)

C=C[C@H](CO)OC(C)=O:

| conformer | shape | relative energy (kcal/mol) |
| --- | --- | --- |
| 1 | C1-C2-C3-C4 117°; C2-C3-C4-O5 146°; C3-C4-O5-H16 46°; C2-C3-O6-C7 -167°; C3-O6-C7-C8 176°; hydrogen bond O5-H···O9 1.91 Å | 0.00 |
| 2 | C1-C2-C3-C4 112°; C2-C3-C4-O5 -61°; C3-C4-O5-H16 49°; C2-C3-O6-C7 -160°; C3-O6-C7-C8 -177° | 0.58 |

NC(=O)CNC(=O)OC[N+](=O)[O-]:

| conformer | shape | relative energy (kcal/mol) |
| --- | --- | --- |
| 1 | H13-N1-C2-O3 -8°; N1-C2-C4-N5 15°; C2-C4-N5-C6 -89°; C4-N5-C6-O7 -7°; N5-C6-O8-C9 -163°; hydrogen bond N1-H···O11 2.30 Å | 0.00 |
| 2 | H13-N1-C2-O3 -177°; N1-C2-C4-N5 178°; C2-C4-N5-C6 171°; C4-N5-C6-O7 6°; N5-C6-O8-C9 174° | 0.37 |
| 3 | H13-N1-C2-O3 -179°; N1-C2-C4-N5 65°; C2-C4-N5-C6 -83°; C4-N5-C6-O7 3°; N5-C6-O8-C9 172°; hydrogen bond N1-H···O7 2.10 Å | 0.74 |
| 4 | H13-N1-C2-O3 166°; N1-C2-C4-N5 -22°; C2-C4-N5-C6 89°; C4-N5-C6-O7 -179°; N5-C6-O8-C9 -170°; hydrogen bond N1-H···O12 2.16 Å | 1.38 |
| 5 | H13-N1-C2-O3 -7°; N1-C2-C4-N5 -167°; C2-C4-N5-C6 88°; C4-N5-C6-O7 15°; N5-C6-O8-C9 -173° | 1.68 |

CN[C@H]1CC[C@H]2[C@H](C#N)C[C@H](C)[C@]2(C(F)(F)F)C1:

| conformer | shape | relative energy (kcal/mol) |
| --- | --- | --- |
| 1 | C1-N2-C3-C4 174°; C11-C13-C14-F15 -79°; N2 on C3 axial; C7 on C6 equatorial; C11 on C13 equatorial; C14 on C13 axial | 0.00 |
| 2 | C1-N2-C3-C4 168°; C11-C13-C14-F15 -67° | 0.48 |
| 3 | C1-N2-C3-C4 67°; C11-C13-C14-F15 52° | 0.61 |
| 4 | C1-N2-C3-C4 -48°; C11-C13-C14-F15 -67° | 2.05 |

CN[C@H]1CC[C@H]2[C@H](C#N)C[C@@H](C)[C@@]2(C(F)(F)F)C1:

| conformer | shape | relative energy (kcal/mol) |
| --- | --- | --- |
| 1 | C1-N2-C3-C4 165°; C11-C13-C14-F15 -172°; N2 on C3 equatorial; C7 on C6 axial; C11 on C13 equatorial; C14 on C13 axial | 0.00 |
| 2 | C1-N2-C3-C4 72°; C11-C13-C14-F15 68°; N2 on C3 equatorial; C7 on C6 axial; C11 on C13 equatorial; C14 on C13 axial | 0.12 |
| 3 | C1-N2-C3-C4 66°; C11-C13-C14-F15 -53°; N2 on C3 equatorial; C7 on C6 axial; C11 on C13 equatorial; C14 on C13 axial | 0.80 |
| 4 | C1-N2-C3-C4 172°; C11-C13-C14-F15 -173°; N2 on C3 equatorial; C7 on C6 axial; C11 on C13 equatorial; C14 on C13 axial | 0.85 |
| 5 | C1-N2-C3-C4 -66°; C11-C13-C14-F15 -52°; N2 on C3 equatorial; C7 on C6 axial; C11 on C13 equatorial; C14 on C13 axial | 2.23 |